## Geometry (computed, gas phase, Å, at the energy minimum)

15
C4H7BO3
O 0.0977 -0.3887 3.4190
H -1.9900 0.5373 -1.2848
H -0.8309 -0.2026 3.5532
C -0.0931 0.0552 -0.3364
H 1.3151 0.0223 -2.4698
H 2.2926 -0.7639 2.6038
O 0.7272 0.2085 -3.2068
B 0.4752 -0.3278 2.1038
C -0.5037 -0.0001 0.9465
C -0.9416 0.3485 -1.4684
H 0.9615 -0.1406 -0.5156
H -1.2099 0.6262 -3.5546
O 1.7854 -0.5725 1.8127
C -0.5298 0.4061 -2.7460
H -1.5556 0.1921 1.1434
SMILES: O/C=C\C=C\B(O)O